Computed enthalpies of isomers (isolated molecules, 298.15 K):

C9H9ClOS (±0.9 kJ/mol)

isomer,enthalpy above the lowest of these (kJ/mol)
O=C1[C@H](Cl)CC[C@@H]1c1cccs1,0.0
O=C1[C@@H](Cl)CC[C@@H]1c1cccs1,0.9

C9H6N4O2 (±3 kJ/mol)

isomer,enthalpy above the lowest of these (kJ/mol)
O=C(Oc1cccnc1)c1ncncn1,13.7
O=C(Oc1ncccn1)c1cnccn1,0.0
N#Cc1cccc(OCc2nnon2)c1,271.6

C10H15BClF2N3O5 (±1.3 kJ/mol)

isomer,enthalpy above the lowest of these (kJ/mol)
CC(C)[C@@H](c1noc(CCl)n1)[C@@H](O/C=N\OC(F)F)B(O)O,26.0
CC(C)[C@@H](c1noc(CCl)n1)[C@H](O/C=N/OC(F)F)B(O)O,0.0
CC(C)[C@@H](c1noc(CCl)n1)[C@H](O/C=N\OC(F)F)B(O)O,17.2
CC(C)[C@@H](c1noc(CCl)n1)[C@@H](O/C=N/OC(F)F)B(O)O,12.0